Distorted molecules, calculated positions (nm) and forces (kJ/mol/nm, ±9). Atoms in the order of the SMILES, hydrogens last

# Nc1ccc([C@@H]2COO2)cc1

Energy above the relaxed shape: 128.5 kJ/mol

20
positions, forces
N -0.3122 0.0416 0.1693 124 139 -759
C -0.1913 0.0074 0.1014 -1513 1191 -121
C -0.1470 0.0989 0.0046 -2591 1540 1203
C -0.0295 0.0812 -0.0519 3304 979 -3916
C 0.0420 -0.0397 -0.0295 2799 4401 -3732
C 0.1778 -0.0509 -0.0992 -886 -3684 972
C 0.2864 0.0489 -0.0875 1152 -2456 -779
O 0.3085 0.0360 -0.2282 410 327 -920
O 0.1808 -0.0398 -0.2453 -231 496 771
C -0.0019 -0.1236 0.0599 1545 -3779 1031
C -0.1148 -0.1055 0.1264 -4266 688 2706
H -0.3573 -0.0403 0.2056 -361 -15 143
H -0.3795 0.1052 0.1191 1318 -1202 632
H -0.2067 0.1903 -0.0173 391 -810 270
H 0.0097 0.1623 -0.1370 -888 -2282 2338
H 0.2178 -0.1565 -0.0744 -479 1395 -271
H 0.2559 0.1418 -0.0615 -791 2936 784
H 0.3756 0.0152 -0.0354 -79 197 292
H 0.0497 -0.2156 0.0805 471 -200 -81
H -0.1549 -0.1731 0.2041 569 139 -561

# COC(=O)[C@@H](Br)CCOc1ccccc1

Energy above the relaxed shape: 595.8 kJ/mol

28
positions, forces
C -0.3921 0.1395 0.0827 5261 -2435 2408
O -0.3299 0.0476 -0.0039 1520 179 -1548
C -0.2362 0.1120 -0.0924 -4382 -9299 1556
O -0.2141 0.2201 -0.0861 2287 9598 399
C -0.1912 0.0100 -0.1896 5751 5939 2022
Br -0.2939 0.0053 -0.3213 -5742 -971 -6374
C -0.0544 0.0650 -0.2443 2593 -7587 3910
C 0.0499 0.0648 -0.1222 1334 -1276 -651
O 0.0623 -0.0775 -0.0697 -1458 2721 -3000
C 0.1652 -0.0968 0.0108 194 5380 2096
C 0.2373 0.0156 0.0715 2251 -8581 3067
C 0.3336 -0.0327 0.1833 -1023 12219 -4334
C 0.3299 -0.1459 0.2332 1447 -7526 3346
C 0.2526 -0.2442 0.1787 -2807 -1620 -2141
C 0.1587 -0.2148 0.0717 5698 -594 4701
H -0.4437 0.2021 0.0338 -3083 5174 -3870
H -0.3141 0.1889 0.1457 -1035 -404 -149
H -0.4656 0.0874 0.1286 -1540 -1855 2279
H -0.1746 -0.0690 -0.1362 703 -4982 2335
H -0.0097 -0.0209 -0.3140 -1019 2281 961
H -0.0541 0.1581 -0.2740 -503 4406 -2231
H 0.0368 0.1321 -0.0353 -779 -396 -462
H 0.1530 0.0946 -0.1589 -1083 -467 25
H 0.2358 0.1087 0.0429 -15 4502 -1477
H 0.3982 0.0509 0.2365 -1275 -1590 -1384
H 0.4026 -0.1747 0.3088 -287 79 130
H 0.2597 -0.3474 0.2144 -220 452 -2
H 0.1016 -0.2856 0.0356 -2785 -3351 -1616